# Electron affinities of radicals, computed (gas phase, 298.15 K, ±0.02 eV)

radical	anion	electron affinity (eV)
COC1CCCC[N]C1	COC1CCCC[N-]C1	0.889
C=Cc1cccc(C[CH]C#N)c1	C=Cc1cccc(C[CH-]C#N)c1	1.669
O=C1[CH]C(c2ccc(Cl)cc2)CC=C1	O=C1C=CCC(c2ccc(Cl)cc2)[CH-]1	2.019
O=CN1CC(c2ccccc2)[CH]C1=O	O=CN1CC(c2ccccc2)[CH-]C1=O	2.422
COC(C[S])N=O	COC(C[S-])N=O	2.469
CC(C)CNC(=O)[C](CN)C(=O)O	CC(C)CNC(=O)[C-](CN)C(=O)O	2.728
CC(C)C[N]C(=O)C(CN)C(=O)O	CC(C)C[N-]C(=O)C(CN)C(=O)O	3.710
CC(C)CNC(=O)C(CN)C([O])=O	CC(C)CNC(=O)C(CN)C(=O)[O-]	4.145